## Conformers, computed (isolated molecules, atoms numbered as in the SMILES, hydrogens last, from a machine-learned potential, ±0.004 eV)

### COC/C=C\C=N/CN

conformer,shape,relative energy (eV)
1,C1-O2-C3-C4 -179°; O2-C3-C4-C5 -149°; C4-C5-C6-N7 -176°; C6-N7-C8-N9 -179°; N7-C8-N9-H20 -56°,0.000
2,C1-O2-C3-C4 179°; O2-C3-C4-C5 168°; C4-C5-C6-N7 176°; C6-N7-C8-N9 -175°; N7-C8-N9-H20 -57°,0.001
3,C1-O2-C3-C4 -178°; O2-C3-C4-C5 -145°; C4-C5-C6-N7 -175°; C6-N7-C8-N9 -97°; N7-C8-N9-H20 -56°,0.051

### COC/C=C\C=N\CN

conformer,shape,relative energy (eV)
1,C1-O2-C3-C4 71°; O2-C3-C4-C5 -128°; C4-C5-C6-N7 -178°; C6-N7-C8-N9 125°; N7-C8-N9-H20 -60°,0.000
2,C1-O2-C3-C4 -177°; O2-C3-C4-C5 -134°; C4-C5-C6-N7 -179°; C6-N7-C8-N9 -125°; N7-C8-N9-H20 60°,0.006
3,C1-O2-C3-C4 -180°; O2-C3-C4-C5 -173°; C4-C5-C6-N7 -6°; C6-N7-C8-N9 122°; N7-C8-N9-H20 -60°,0.011
4,C1-O2-C3-C4 -68°; O2-C3-C4-C5 -48°; C4-C5-C6-N7 180°; C6-N7-C8-N9 -124°; N7-C8-N9-H20 -56°,0.030